Calculated heats of reaction (gas phase, 298.15 K, ±3 kJ/mol):

{"reaction": "Nc1cnccc1Cl + nitric acid (O[N+](=O)[O-]) ⇌ Nc1cncc([N+](=O)[O-])c1Cl + water (O)", "type": "nitration of the aromatic ring with nitric acid", "heat_of_reaction_kj_per_mol": -93, "delta_g_kj_per_mol": -88}
{"reaction": "Nc1cnccc1Cl + chlorine (ClCl) ⇌ Nc1cncc(Cl)c1Cl + hydrogen chloride (Cl)", "type": "chlorination of the aromatic ring", "heat_of_reaction_kj_per_mol": -113, "delta_g_kj_per_mol": -110}
{"reaction": "C=CC(OC=N)[N+](=O)[O-] + hydrogen bromide (Br) ⇌ N=COC(CCBr)[N+](=O)[O-]", "type": "addition of hydrogen bromide to the C=C bond", "heat_of_reaction_kj_per_mol": -79, "delta_g_kj_per_mol": -33}
{"reaction": "C=CC(OC=N)[N+](=O)[O-] + water (O) ⇌ CC(O)C(OC=N)[N+](=O)[O-]", "type": "addition of water to the C=C bond", "heat_of_reaction_kj_per_mol": -60, "delta_g_kj_per_mol": -11}
{"reaction": "Oc1cccc(F)n1 + chlorine (ClCl) ⇌ Oc1cc(Cl)cc(F)n1 + hydrogen chloride (Cl)", "type": "chlorination of the aromatic ring", "heat_of_reaction_kj_per_mol": -119, "delta_g_kj_per_mol": -117}
{"reaction": "Oc1cccc(F)n1 + chlorine (ClCl) ⇌ Oc1nc(F)ccc1Cl + hydrogen chloride (Cl)", "type": "chlorination of the aromatic ring", "heat_of_reaction_kj_per_mol": -108, "delta_g_kj_per_mol": -106}
{"reaction": "C#CC=CC#CC + hydrogen ([H][H]) ⇌ C=CC=CC#CC", "type": "hydrogenation of the C#C bond to C=C", "heat_of_reaction_kj_per_mol": -180, "delta_g_kj_per_mol": -142}
{"reaction": "C#CC=CC#CC + water (O) ⇌ C#CCC(O)C#CC", "type": "addition of water to the C=C bond", "heat_of_reaction_kj_per_mol": -17, "delta_g_kj_per_mol": 30}
{"reaction": "C=CCc1ccncc1 + hydrogen ([H][H]) ⇌ CCCc1ccncc1", "type": "hydrogenation of the C=C bond", "heat_of_reaction_kj_per_mol": -128, "delta_g_kj_per_mol": -93}
{"reaction": "C=CCc1ccncc1 + hydrogen bromide (Br) ⇌ CC(Br)Cc1ccncc1", "type": "addition of hydrogen bromide to the C=C bond", "heat_of_reaction_kj_per_mol": -82, "delta_g_kj_per_mol": -37}
{"reaction": "NC(=O)COCBr + water (O) ⇌ ammonia (N) + O=C(O)COCBr", "type": "hydrolysis of the C(=O)-N bond", "heat_of_reaction_kj_per_mol": 13, "delta_g_kj_per_mol": 15}
{"reaction": "NC(=O)COCBr + chlorine (ClCl) ⇌ NC(=O)COC(Cl)Br + hydrogen chloride (Cl)", "type": "chlorination of a saturated carbon", "heat_of_reaction_kj_per_mol": -114, "delta_g_kj_per_mol": -110}
{"reaction": "O=NOCC(F)(F)F + methane (C) ⇌ CCON=O + fluoroform (FC(F)F)", "type": "exchange of groups with methane", "heat_of_reaction_kj_per_mol": 17, "delta_g_kj_per_mol": 10}
{"reaction": "O=NOCC(F)(F)F + chlorine (ClCl) ⇌ O=NOC(Cl)C(F)(F)F + hydrogen chloride (Cl)", "type": "chlorination of a saturated carbon", "heat_of_reaction_kj_per_mol": -107, "delta_g_kj_per_mol": -104}
{"reaction": "CCOC1CCOCO1 + chlorine (ClCl) ⇌ CC(Cl)OC1CCOCO1 + hydrogen chloride (Cl)", "type": "chlorination of a saturated carbon", "heat_of_reaction_kj_per_mol": -141, "delta_g_kj_per_mol": -136}
{"reaction": "CCOC1CCOCO1 + methane (C) ⇌ ethane (CC) + COC1CCOCO1", "type": "exchange of groups with methane", "heat_of_reaction_kj_per_mol": 24, "delta_g_kj_per_mol": 21}